**Electron affinities of radicals, computed (isolated molecules, 298.15 K, ±0.03 eV)**

radical: anion, electron affinity (eV)
CS(=O)[C]1C=C(Oc2ccccc2)C1: CS(=O)[C-]1C=C(Oc2ccccc2)C1, 1.649
[CH2]S(=O)C1C=C(Oc2ccccc2)C1: [CH2-]S(=O)C1C=C(Oc2ccccc2)C1, 1.995